# Computed conformers (isolated molecules, atoms numbered as in the SMILES, hydrogens last, from a machine-learned potential, ±0.1 kcal/mol)

## C#CCOCOCc1ccncc1

conformer	shape	energy above the lowest (kcal/mol)
1	C2-C3-O4-C5 -68°; C3-O4-C5-O6 -66°; O4-C5-O6-C7 -65°; C5-O6-C7-C8 -69°; O6-C7-C8-C9 -51°	0.00
2	C2-C3-O4-C5 -88°; C3-O4-C5-O6 63°; O4-C5-O6-C7 66°; C5-O6-C7-C8 -175°; O6-C7-C8-C9 -164°	0.26
3	C2-C3-O4-C5 87°; C3-O4-C5-O6 -63°; O4-C5-O6-C7 -66°; C5-O6-C7-C8 171°; O6-C7-C8-C9 -10°	0.27
4	C2-C3-O4-C5 -177°; C3-O4-C5-O6 67°; O4-C5-O6-C7 65°; C5-O6-C7-C8 70°; O6-C7-C8-C9 -133°	0.92
5	C2-C3-O4-C5 180°; C3-O4-C5-O6 -67°; O4-C5-O6-C7 -62°; C5-O6-C7-C8 102°; O6-C7-C8-C9 76°	1.14

## CS[C@H]1CN[C@@](C(F)F)(N(C)C)[C@](OC(F)(F)F)(C(F)(F)F)C1

conformer	shape	energy above the lowest (kcal/mol)
1	C1-S2-C3-C4 165°; N5-C6-C7-F8 -48°; N5-C6-N10-C11 -36°; C6-C13-O14-C15 132°; C13-O14-C15-F16 179°; S2 on C3 equatorial; C7 on C6 equatorial; N10 on C6 axial; O14 on C13 equatorial; C19 on C13 axial	0.00
2	C1-S2-C3-C4 69°; N5-C6-C7-F8 166°; N5-C6-N10-C11 -59°; C6-C13-O14-C15 156°; C13-O14-C15-F16 54°; S2 on C3 equatorial; C7 on C6 equatorial; N10 on C6 axial; O14 on C13 equatorial; C19 on C13 axial	1.65
3	C1-S2-C3-C4 -72°; N5-C6-C7-F8 170°; N5-C6-N10-C11 -56°; C6-C13-O14-C15 154°; C13-O14-C15-F16 55°; S2 on C3 equatorial; C7 on C6 equatorial; N10 on C6 axial; O14 on C13 equatorial; C19 on C13 axial	1.72
4	C1-S2-C3-C4 167°; N5-C6-C7-F8 170°; N5-C6-N10-C11 -55°; C6-C13-O14-C15 155°; C13-O14-C15-F16 54°; S2 on C3 equatorial; C7 on C6 equatorial; N10 on C6 axial; O14 on C13 equatorial; C19 on C13 axial	2.18
5	C1-S2-C3-C4 69°; N5-C6-C7-F8 173°; N5-C6-N10-C11 -53°; C6-C13-O14-C15 154°; C13-O14-C15-F16 -67°; S2 on C3 equatorial; C7 on C6 equatorial; N10 on C6 axial; O14 on C13 equatorial; C19 on C13 axial	2.40

## CS[C@H]1CN[C@@](C(F)F)(N(C)C)[C@@](OC(F)(F)F)(C(F)(F)F)C1

conformer	shape	energy above the lowest (kcal/mol)
1	C1-S2-C3-C4 71°; N5-C6-C7-F8 -39°; N5-C6-N10-C11 -155°; C6-C13-O14-C15 -173°; C13-O14-C15-F16 153°; S2 on C3 equatorial; C7 on C6 equatorial; N10 on C6 axial; O14 on C13 axial; C19 on C13 equatorial	0.00
2	C1-S2-C3-C4 71°; N5-C6-C7-F8 -175°; N5-C6-N10-C11 -28°; C6-C13-O14-C15 -173°; C13-O14-C15-F16 -86°; S2 on C3 equatorial; C7 on C6 equatorial; N10 on C6 axial; O14 on C13 axial; C19 on C13 equatorial	0.87
3	C1-S2-C3-C4 160°; N5-C6-C7-F8 -64°; N5-C6-N10-C11 -57°; C6-C13-O14-C15 -174°; C13-O14-C15-F16 -87°; S2 on C3 equatorial; C7 on C6 equatorial; N10 on C6 axial; O14 on C13 axial; C19 on C13 equatorial	3.43
4	C1-S2-C3-C4 69°; N5-C6-C7-F8 42°; N5-C6-N10-C11 -60°; C6-C13-O14-C15 -172°; C13-O14-C15-F16 33°; S2 on C3 equatorial; C7 on C6 equatorial; N10 on C6 axial; O14 on C13 axial; C19 on C13 equatorial	3.46
5	C1-S2-C3-C4 -68°; N5-C6-C7-F8 71°; N5-C6-N10-C11 -33°; C6-C13-O14-C15 104°; C13-O14-C15-F16 -147°; S2 on C3 equatorial; C7 on C6 equatorial; N10 on C6 axial; O14 on C13 axial; C19 on C13 equatorial	3.53

## CC#CCc1cccc(OC)c1

conformer	shape	energy above the lowest (kcal/mol)
1	C3-C4-C5-C6 167°; C8-C9-O10-C11 -180°	0.00
2	C3-C4-C5-C6 -99°; C8-C9-O10-C11 -178°	0.70
3	C3-C4-C5-C6 -82°; C8-C9-O10-C11 0°	0.80
4	C3-C4-C5-C6 -86°; C8-C9-O10-C11 0°	0.81
5	C3-C4-C5-C6 -99°; C8-C9-O10-C11 0°	0.86

## CC(=O)C[C@](N)(O)CF

conformer	shape	energy above the lowest (kcal/mol)
1	C1-C2-C4-C5 160°; C2-C4-C5-N6 178°; C4-C5-N6-H15 -62°; C4-C5-O7-H17 -50°; C4-C5-C8-F9 -49°; hydrogen bond O7-H···O3 1.96 Å	0.00
2	C1-C2-C4-C5 -173°; C2-C4-C5-N6 67°; C4-C5-N6-H15 -176°; C4-C5-O7-H17 58°; C4-C5-C8-F9 56°; hydrogen bond O7-H···O3 2.07 Å	0.01
3	C1-C2-C4-C5 -102°; C2-C4-C5-N6 174°; C4-C5-N6-H15 173°; C4-C5-O7-H17 -170°; C4-C5-C8-F9 176°	0.85
4	C1-C2-C4-C5 171°; C2-C4-C5-N6 175°; C4-C5-N6-H15 -70°; C4-C5-O7-H17 -57°; C4-C5-C8-F9 -173°; hydrogen bond O7-H···O3 2.02 Å	1.00
5	C1-C2-C4-C5 -163°; C2-C4-C5-N6 -64°; C4-C5-N6-H15 176°; C4-C5-O7-H17 76°; C4-C5-C8-F9 50°; hydrogen bond N6-H···O3 2.18 Å	1.52

## OB(O)[C@H]1CC[C@@H]1c1ccc(F)cc1

conformer	shape	energy above the lowest (kcal/mol)
1	H15-O1-B2-O3 0°; O1-B2-O3-H16 -179°; O1-B2-C4-C5 -74°; C6-C7-C8-C9 131°	0.00
2	H15-O1-B2-O3 0°; O1-B2-O3-H16 -178°; O1-B2-C4-C5 29°; C6-C7-C8-C9 76°	0.23
3	H15-O1-B2-O3 179°; O1-B2-O3-H16 1°; O1-B2-C4-C5 -75°; C6-C7-C8-C9 131°	0.83